**Geometry and vibrations, calculated (isolated molecules, Å, at the energy minimum)**

FC(F)(F)[C@H]1CCC[C@H]2SCCC[C@H]21, C10H15F3S:

29
FC(F)(F)[C@H]1CCC[C@H]2SCCC[C@H]21
C -0.1836 0.8265 -1.9181
C -0.3202 -1.4160 -0.0431
C 0.6857 -1.4313 -1.1893
H -0.1792 -1.0030 3.1278
H -2.0653 0.3428 -1.0187
H 0.7339 1.3576 -1.6620
H 0.8733 -0.5750 -3.1672
H 1.2989 1.1139 0.3658
C 0.6628 0.6547 1.1217
H 0.8633 -2.4593 -1.5056
H 2.0066 0.2614 2.7570
C -1.1276 0.8177 -0.7148
H -1.2690 -1.7969 -0.4314
H 1.6443 -1.0353 -0.8470
F -2.2804 2.7840 -1.2976
H 0.3092 1.4712 1.7517
H 2.2906 -0.7660 1.3637
C -0.5708 0.0053 0.4699
C 0.1504 -0.5977 -2.3515
F -0.4912 3.0407 -0.1344
H -0.6462 1.3737 -2.7395
H 1.2527 -2.0194 3.2705
C 1.5086 -0.3049 1.9684
F -2.2673 2.2448 0.7875
C -1.5339 2.2231 -0.3345
H -1.3578 -0.0586 1.2235
H -0.7533 -1.0746 -2.7422
S 0.0947 -2.5677 1.3094
C 0.6705 -1.4119 2.5799

Harmonic vibrations (cm^-1): 58, 89, 114, 127, 162, 216, 252, 262, 290, 299, 319, 325, 389, 412, 456, 488, 524, 570, 603, 641, 683, 701, 765, 782, 828, 868, 884, 896, 920, 940, 956, 979, 1006, 1035, 1058, 1099, 1105, 1112, 1130, 1158, 1168, 1184, 1209, 1225, 1236, 1265, 1283, 1296, 1309, 1319, 1330, 1341, 1348, 1363, 1379, 1382, 1386, 1391, 1420, 1425, 1486, 1490, 1493, 1497, 1505, 1516, 3024, 3025, 3036, 3040, 3046, 3048, 3055, 3058, 3061, 3083, 3086, 3095, 3102, 3108, 3112
Zero-point energy: 6.616 eV
Entropy at 298.15 K (vibrations below 60 cm^-1 counted as 60): 462.3 J/(mol K)
Rotational constants (GHz): 1.021, 0.431, 0.365

FC(F)(F)[C@H]1CCC[C@@H]2SCCC[C@@H]12, C10H15F3S:

29
FC(F)(F)[C@H]1CCC[C@@H]2SCCC[C@@H]12
H 1.2775 0.2025 1.0372
H 2.8828 -0.1847 -2.2436
C -1.9904 0.6789 0.3189
C -0.6016 1.1841 0.7040
F -0.5611 2.7890 -1.0519
C 2.4021 -0.4420 -1.2971
H -2.7434 1.4407 0.5139
H -2.7453 -0.3224 2.0778
H -0.5643 1.2448 1.7948
C 0.5135 0.1993 0.2553
F 0.8283 3.0629 0.5786
C -1.0490 -1.4496 1.3498
C -0.3962 2.6122 0.2664
F -1.2702 3.4305 0.8734
H 1.5886 1.5205 -1.0910
C 2.0216 -1.9143 -1.3293
C 1.2176 0.4982 -1.0708
H -0.6105 -1.3497 -0.7377
H 0.5056 0.4028 -1.8963
S 1.2384 -2.4643 0.2052
H -2.0135 0.4789 -0.7532
H -0.5606 -1.1766 2.2881
H -1.3123 -2.5042 1.4263
C -2.3062 -0.5938 1.1173
H 3.1392 -0.2845 -0.5068
H -3.0550 -1.1768 0.5809
H 1.3370 -2.1166 -2.1557
C -0.0730 -1.2222 0.2081
H 2.9004 -2.5433 -1.4628

Harmonic vibrations (cm^-1): 61, 86, 130, 142, 175, 186, 236, 251, 284, 310, 325, 360, 361, 414, 431, 499, 519, 547, 573, 638, 695, 715, 772, 804, 818, 852, 876, 894, 901, 934, 971, 1021, 1029, 1043, 1071, 1087, 1105, 1125, 1136, 1145, 1174, 1175, 1207, 1227, 1246, 1251, 1282, 1298, 1305, 1316, 1327, 1340, 1353, 1362, 1372, 1381, 1384, 1392, 1408, 1426, 1471, 1485, 1494, 1498, 1510, 1518, 3004, 3024, 3030, 3035, 3036, 3038, 3047, 3050, 3059, 3078, 3084, 3099, 3107, 3112, 3117
Zero-point energy: 6.611 eV
Entropy at 298.15 K (vibrations below 60 cm^-1 counted as 60): 462.0 J/(mol K)
Rotational constants (GHz): 0.983, 0.450, 0.345

FC(F)(F)[C@H]1CCCC[C@H]1CCNc1cccc2nnncc12, C16H19F3N4:

42
FC(F)(F)[C@H]1CCCC[C@H]1CCNc1cccc2nnncc12
C -2.1024 -3.6403 -0.0975
H 0.4237 3.1740 2.6084
C 1.2398 2.8367 0.6414
F 0.8583 5.1376 0.9526
H -0.3395 2.2244 -1.5869
F -0.6878 4.0489 -0.0695
C -3.3744 -1.6900 -0.5939
C 2.1176 0.5585 0.2562
C -0.9917 -1.6879 -1.0946
H 3.1055 0.9089 0.5710
H 0.3961 -0.3560 1.1764
H 0.8546 -1.7344 -1.9110
N 0.2318 -5.0071 0.0615
H -2.3102 -0.0414 -1.4688
H 1.9187 -0.7937 1.9232
H -0.6357 0.3255 -2.8512
C 1.1810 1.1514 2.5030
C 0.4859 2.3605 1.8851
C -2.2192 -1.0468 -1.0872
C 0.6406 4.1184 0.1090
H 0.6072 0.7925 3.3576
C -0.9386 -3.0134 -0.5634
H -0.5388 2.0991 1.6150
N -2.0599 -4.9233 0.3857
C 0.1758 0.2302 -2.1224
H 2.2511 3.1232 0.9462
F 1.1724 4.4704 -1.0715
N -0.9517 -5.5723 0.4450
H 2.1599 1.4577 2.8837
H -4.3088 -1.1466 -0.6128
N 0.1723 -1.0999 -1.5384
C 0.0645 1.3459 -1.0830
H 2.0443 2.1165 -1.2074
H -4.2170 -3.4827 0.2625
C 0.2277 -3.7876 -0.4205
H 1.1091 0.3367 -2.6761
C 1.3926 1.7295 -0.4190
C 1.3699 0.0377 1.4787
H -0.6728 1.0589 -0.3327
H 1.2057 -3.4029 -0.6852
C -3.3418 -2.9724 -0.1090
H 2.2843 -0.2446 -0.4601

Harmonic vibrations (cm^-1): 17, 20, 39, 56, 86, 93, 127, 143, 172, 175, 190, 215, 234, 267, 279, 301, 313, 321, 365, 390, 393, 420, 445, 457, 473, 478, 502, 525, 545, 561, 577, 588, 635, 656, 694, 707, 747, 773, 777, 809, 825, 837, 840, 868, 881, 889, 895, 916, 928, 943, 947, 958, 996, 1002, 1024, 1045, 1068, 1069, 1098, 1101, 1111, 1130, 1152, 1160, 1180, 1185, 1194, 1215, 1232, 1249, 1272, 1285, 1290, 1294, 1308, 1310, 1340, 1343, 1345, 1365, 1370, 1385, 1387, 1392, 1397, 1398, 1417, 1424, 1426, 1460, 1485, 1488, 1491, 1500, 1502, 1509, 1514, 1545, 1577, 1635, 1657, 3005, 3019, 3023, 3031, 3036, 3040, 3050, 3060, 3082, 3084, 3087, 3097, 3098, 3108, 3159, 3191, 3214, 3224, 3641
Zero-point energy: 9.290 eV
Entropy at 298.15 K (vibrations below 60 cm^-1 counted as 60): 598.8 J/(mol K)
Rotational constants (GHz): 0.572, 0.124, 0.118

FC(F)(F)[C@H]1CCCC[C@@H]1CCNc1cccc2nnncc12, C16H19F3N4:

42
FC(F)(F)[C@H]1CCCC[C@@H]1CCNc1cccc2nnncc12
H -0.1751 2.1531 -2.8628
H -0.5852 2.1993 0.8586
N 3.3385 -4.9371 0.6350
H -0.7603 4.5400 -2.0956
H -2.5711 3.4060 0.0776
H 0.3777 2.8325 -0.4636
N 3.7012 -5.4522 1.8472
H -1.2410 4.5231 0.3275
C -1.0470 1.3376 -1.0643
F -0.5718 -0.1560 -3.7089
N 0.7575 -1.5755 0.5688
H -0.9116 -0.4171 1.0104
C 0.7117 -1.6855 2.9899
H -2.4426 4.9623 -1.8322
C -1.5653 0.7176 -3.4830
H 0.7311 -1.9268 5.1217
C 2.5351 -3.9014 0.5982
N 3.2565 -4.9622 2.9492
C -1.7206 4.1501 -1.7458
H -0.4659 -0.7030 -1.4619
C 1.1530 -2.1418 1.7598
C -0.0958 0.1511 -0.8966
F -1.9132 1.2004 -4.6827
C -1.1614 1.8207 -2.5231
H 0.8843 0.4094 -1.3112
C -1.5877 3.7012 -0.2997
H -2.2128 3.3161 -3.6713
C -2.1443 2.9902 -2.6354
C -0.6341 2.5196 -0.1819
H 2.2830 -3.5633 -0.3999
H -2.0468 1.0169 -0.7507
H 0.0541 -0.8312 3.0452
H 1.3810 -1.7202 -0.2070
F -2.6120 0.0134 -3.0280
H 2.2664 -3.8937 5.0980
C 2.4096 -3.8831 2.9518
H 0.6221 0.4451 1.1320
C 1.1051 -2.3200 4.1868
C 2.0179 -3.2789 1.7491
C 1.9471 -3.4026 4.1918
H -3.1387 2.6443 -2.3392
C 0.0717 -0.2983 0.5462

Harmonic vibrations (cm^-1): 16, 23, 38, 49, 82, 94, 118, 122, 135, 154, 174, 185, 232, 251, 252, 285, 318, 334, 355, 396, 398, 408, 432, 450, 455, 467, 502, 510, 550, 558, 577, 587, 590, 664, 690, 700, 767, 774, 793, 806, 826, 839, 844, 865, 883, 890, 894, 920, 937, 945, 963, 988, 994, 1028, 1055, 1070, 1075, 1085, 1101, 1112, 1124, 1134, 1146, 1163, 1182, 1192, 1210, 1214, 1233, 1247, 1272, 1286, 1290, 1293, 1296, 1322, 1328, 1333, 1349, 1364, 1366, 1380, 1385, 1390, 1392, 1401, 1405, 1416, 1431, 1467, 1490, 1491, 1494, 1499, 1499, 1511, 1533, 1549, 1578, 1636, 1658, 3000, 3006, 3014, 3022, 3023, 3028, 3032, 3042, 3046, 3083, 3087, 3090, 3106, 3111, 3161, 3191, 3213, 3224, 3615
Zero-point energy: 9.277 eV
Entropy at 298.15 K (vibrations below 60 cm^-1 counted as 60): 610.5 J/(mol K)
Rotational constants (GHz): 0.530, 0.099, 0.087

FC(F)(F)[C@H]1CCCC[C@H]1OC[C@H]1CCCc2nnsc21, C14H19F3N2OS:

40
FC(F)(F)[C@H]1CCCC[C@H]1OC[C@H]1CCCc2nnsc21
C 1.3434 -1.5659 -0.3430
H 4.1503 -2.4768 1.7089
H -3.2667 2.9217 0.4779
H -0.7239 1.5445 1.4504
C -1.1176 1.0109 -1.2567
H 0.6867 -2.3609 -0.7021
C -3.1250 0.7856 0.2624
H -0.8105 1.0547 -2.3070
S -0.1533 -1.4363 2.1033
F -2.8263 -1.5889 -1.2641
C 0.8568 -0.2795 -0.9951
H 1.4603 0.5706 -0.6589
H 2.9196 -1.6967 -1.8062
C -2.6257 0.7892 -1.1816
H 3.6442 -0.0320 -0.0402
C -0.7519 2.3151 -0.5535
H 0.9539 -0.3644 -2.0840
H -2.6761 -0.0577 0.7885
F -2.4794 -0.5590 -3.1229
N 1.9833 -1.3819 3.3300
H 2.9642 -2.9564 -0.5870
C 3.8193 -1.1043 0.0738
H -3.0957 1.6162 -1.7209
H -4.2058 0.6443 0.2754
H 4.3323 -0.7941 2.1652
C 1.2462 -1.4879 1.1519
C 2.3189 -1.4464 2.0069
C 2.7910 -1.8889 -0.7398
C -2.7440 2.0885 0.9581
H 0.3273 2.4662 -0.6010
H -3.0769 2.0606 1.9955
C -1.2397 2.3282 0.8909
H 4.8202 -1.3041 -0.3075
O -0.4982 -0.1118 -0.6458
F -4.3945 -0.4157 -2.1453
H -0.9848 3.2790 1.3594
C 3.7422 -1.4749 1.5531
N 0.7132 -1.3750 3.5441
H -1.2071 3.1386 -1.1113
C -3.0702 -0.4545 -1.9219

Harmonic vibrations (cm^-1): 14, 25, 43, 53, 63, 96, 127, 136, 154, 194, 198, 217, 244, 275, 302, 312, 316, 325, 376, 386, 411, 456, 470, 478, 504, 532, 562, 569, 583, 601, 638, 674, 688, 704, 714, 796, 825, 836, 856, 858, 880, 899, 918, 922, 936, 980, 995, 1012, 1025, 1030, 1058, 1063, 1084, 1099, 1105, 1122, 1125, 1148, 1175, 1179, 1186, 1191, 1206, 1225, 1243, 1258, 1275, 1277, 1287, 1292, 1299, 1315, 1330, 1345, 1350, 1367, 1373, 1374, 1386, 1389, 1394, 1397, 1402, 1412, 1428, 1441, 1486, 1487, 1492, 1495, 1498, 1503, 1508, 1521, 1560, 2987, 3014, 3018, 3027, 3032, 3035, 3036, 3042, 3042, 3050, 3058, 3059, 3083, 3083, 3086, 3093, 3094, 3101, 3108
Zero-point energy: 8.890 eV
Entropy at 298.15 K (vibrations below 60 cm^-1 counted as 60): 586.7 J/(mol K)
Rotational constants (GHz): 0.482, 0.184, 0.168

FC(F)(F)[C@H]1CCCC[C@H]1OC[C@@H]1CCCc2nnsc21, C14H19F3N2OS:

40
FC(F)(F)[C@H]1CCCC[C@H]1OC[C@@H]1CCCc2nnsc21
O -0.4363 0.6096 0.4317
C -3.5013 1.7423 -0.8424
H 1.1736 0.7448 1.6353
H -1.4730 2.0666 -1.4781
C -1.5209 -0.2430 0.0739
H -4.0874 1.7748 1.2421
H -1.2439 -1.2840 0.2597
H 4.3807 -2.7472 0.5203
S 1.5659 1.5180 -1.6049
C 0.6250 -0.0377 1.1103
C 4.4883 -0.9516 -0.6699
C 1.5558 -0.7654 0.1483
C -3.2074 1.5457 0.6418
C -2.7641 0.1071 0.9011
C 3.5480 0.0972 -1.1702
H -2.5262 1.4794 -2.7543
H 3.2303 -2.6941 -0.8043
N 3.0187 1.8943 -2.3669
H -2.6122 -0.7566 -1.6922
H 3.0814 -0.9030 1.6600
C 2.6220 -1.5559 0.9110
H 5.1009 -1.3133 -1.4950
C -2.2908 1.3770 -1.6949
F -1.7496 0.6791 2.9803
H -0.9388 -0.2918 -1.9850
C 2.2289 0.1785 -0.8023
F -2.1265 -1.4072 2.6013
H -3.5596 -0.5759 0.5882
H 2.1407 -2.3737 1.4491
C 3.7024 -2.0913 -0.0242
H 0.2401 -0.7414 1.8528
H -2.4074 2.2187 0.9531
H 5.1700 -0.5057 0.0581
H 0.9526 -1.4713 -0.4343
H -3.7957 2.7756 -1.0256
C -1.8300 -0.0480 -1.4048
H -4.3508 1.1141 -1.1275
C -2.5921 -0.1643 2.3769
N 3.9525 1.0710 -2.0394
F -3.7640 -0.0718 3.0208

Harmonic vibrations (cm^-1): 26, 36, 44, 63, 71, 96, 117, 141, 157, 182, 201, 226, 250, 298, 300, 308, 334, 361, 382, 400, 416, 424, 474, 491, 511, 526, 557, 561, 578, 582, 628, 655, 683, 690, 713, 795, 824, 833, 858, 862, 896, 900, 914, 924, 933, 966, 978, 1018, 1029, 1043, 1052, 1064, 1080, 1098, 1112, 1118, 1129, 1139, 1169, 1175, 1177, 1188, 1211, 1218, 1237, 1271, 1274, 1286, 1288, 1299, 1311, 1314, 1317, 1340, 1349, 1370, 1374, 1375, 1384, 1386, 1391, 1395, 1402, 1411, 1426, 1431, 1483, 1486, 1493, 1494, 1498, 1503, 1506, 1509, 1559, 3003, 3020, 3020, 3026, 3033, 3035, 3039, 3040, 3047, 3048, 3058, 3082, 3082, 3086, 3093, 3097, 3098, 3099, 3109
Zero-point energy: 8.893 eV
Entropy at 298.15 K (vibrations below 60 cm^-1 counted as 60): 584.9 J/(mol K)
Rotational constants (GHz): 0.510, 0.177, 0.144